## Isomers, computed (gas phase, 298.15 K)

### C5H12N2O2S (±0.5 kcal/mol)

isomer                  relative enthalpy (kcal/mol)
CSCNC(=O)NCCO           0.0
CSCNC(=O)OCCN           1.9
CN(C)[C@@H](N)C(=O)OCS  19.3

### C4H7NO (±0.3 kcal/mol)

isomer            relative enthalpy (kcal/mol)
O=C1CCCN1         0.0
C=CCC(N)=O        12.4
C[C@@H]1CC(=O)N1  15.6
N/C=C\CC=O        27.9
C/N=C/C=C\O       28.6
C=CC(=O)CN        29.3
CO[C@@H](C)C#N    29.5
C=C/C=N/CO        39.6
NC1=C[C@@H](O)C1  42.9
C/N=C/[C@@H]1CO1  55.1
C=C/C(C)=N/O      55.9
C=C[C@@H](C)N=O   76.6

### C6H7F (±0.17 kcal/mol)

isomer                relative enthalpy (kcal/mol)
C#C[C@@H]1C[C@H]1CF   0.0
C#C[C@@H]1C[C@@H]1CF  0.1

### C12H8BrN3O3S (±0.9 kcal/mol)

isomer                                  relative enthalpy (kcal/mol)
C=Cc1nnc(C(=O)c2cc(C(=O)OC)cc(Br)n2)s1  0.0
O=S(=O)(Nc1cccc(Br)c1)c1ccc2oncc2n1     10.9

### C8H12N4O2S2 (±0.3 kcal/mol)

isomer                                relative enthalpy (kcal/mol)
N[C@@H]1CSC[C@@H]1NS(=O)(=O)c1ccnnc1  0.0
N[C@@H]1CSC[C@H]1NS(=O)(=O)c1ccnnc1   0.5

### C13H21ClN4O3 (±0.3 kcal/mol)

isomer                                relative enthalpy (kcal/mol)
CCc1cncc([C@@H](CCl)NOCN)c1/C=N/OCCO  0.0
CCc1cncc([C@@H](CCl)NOCN)c1/C=N\OCCO  0.2

### C18H20N2O3 (±0.3 kcal/mol)

isomer                                           relative enthalpy (kcal/mol)
COC(=O)[C@@H]1C[C@H](NCc2ccc3cc(C=O)ccc3c2)CN1   0.0
COC(=O)[C@@H]1C[C@@H](NCc2ccc3cc(C=O)ccc3c2)CN1  1.1

### C5H5F2NS (±0.4 kcal/mol)

isomer                   relative enthalpy (kcal/mol)
CC(F)(F)c1cscn1          0.0
FC(F)c1ccc(S)[nH]1       7.3
N#C[C@@H]1SC[C@H]1C(F)F  24.3
C=C[C@@H](SC#N)C(F)F     30.2